## Bond dissociation enthalpy by substituent (calculated, gas phase, 298.15 K, ±2 kJ/mol)

substituent: molecule | product | bond dissociation enthalpy (kJ/mol)
vinyl: C=CCC(O)CP(C)(C)=O | C=CCC(O)[CH]P(C)(C)=O + [H] | 417.9
H: CC(O)CP(C)(C)=O | CC(O)[CH]P(C)(C)=O + [H] | 417.5
methoxycarbonyl: COC(=O)CC(O)CP(C)(C)=O | COC(=O)CC(O)[CH]P(C)(C)=O + [H] | 422.8
methoxy: COCC(O)CP(C)(C)=O | COCC(O)[CH]P(C)(C)=O + [H] | 419.5
aminomethyl: CP(C)(=O)CC(O)CCN | CP(C)(=O)[CH]C(O)CCN + [H] | 403.9
trifluoromethyl: CP(C)(=O)CC(O)CC(F)(F)F | CP(C)(=O)[CH]C(O)CC(F)(F)F + [H] | 417.9
carboxy: CP(C)(=O)CC(O)CC(=O)O | CP(C)(=O)[CH]C(O)CC(=O)O + [H] | 415.6
bromo: CP(C)(=O)CC(O)CBr | CP(C)(=O)[CH]C(O)CBr + [H] | 418.6

bromo: Cc1ccc(CCBr)cc1 | Cc1ccc(C[CH]Br)cc1 + [H] | 416.2
fluoro: Cc1ccc(CCF)cc1 | Cc1ccc(C[CH]F)cc1 + [H] | 417.9
hydroxy: Cc1ccc(CCO)cc1 | Cc1ccc(C[CH]O)cc1 + [H] | 398.9
ethynyl: C#CCCc1ccc(C)cc1 | C#C[CH]Cc1ccc(C)cc1 + [H] | 374.0
H: CCc1ccc(C)cc1 | [CH2]Cc1ccc(C)cc1 + [H] | 425.5
formyl: Cc1ccc(CCC=O)cc1 | Cc1ccc(C[CH]C=O)cc1 + [H] | 378.4
chloro: Cc1ccc(CCCl)cc1 | Cc1ccc(C[CH]Cl)cc1 + [H] | 410.1
4-nitrophenyl: Cc1ccc(CCc2ccc([N+](=O)[O-])cc2)cc1 | Cc1ccc(C[CH]c2ccc([N+](=O)[O-])cc2)cc1 + [H] | 370.6
acetoxy: CC(=O)OCCc1ccc(C)cc1 | CC(=O)O[CH]Cc1ccc(C)cc1 + [H] | 413.3
methylsulfinyl: Cc1ccc(CCS(C)=O)cc1 | Cc1ccc(C[CH]S(C)=O)cc1 + [H] | 410.4
methoxycarbonyl: COC(=O)CCc1ccc(C)cc1 | COC(=O)[CH]Cc1ccc(C)cc1 + [H] | 394.1
cyano: Cc1ccc(CCC#N)cc1 | Cc1ccc(C[CH]C#N)cc1 + [H] | 390.6
dimethylphosphino: Cc1ccc(CCP(C)C)cc1 | Cc1ccc(C[CH]P(C)C)cc1 + [H] | 400.8

2-oxopropyl: CC(=N)OCCC(C)=O | [CH3] + CC(=O)CCO[C]=N | 398.5
methylthio: CSCOC(C)=N | CSCO[C]=N + [CH3] | 397.9
oxiranyl: CC(=N)OCC1CO1 | [CH3] + N=[C]OCC1CO1 | 399.9
2-thienyl: CC(=N)OCc1cccs1 | [CH3] + N=[C]OCc1cccs1 | 397.6
chloro: CC(=N)OCCl | [CH3] + N=[C]OCCl | 400.4
benzyl: CC(=N)OCCc1ccccc1 | [CH3] + N=[C]OCCc1ccccc1 | 398.0
acetamido: CC(=N)OCNC(C)=O | [CH3] + CC(=O)NCO[C]=N | 401.2
difluoromethyl: CC(=N)OCC(F)F | [CH3] + N=[C]OCC(F)F | 405.0
ethyl: CCCOC(C)=N | CCCO[C]=N + [CH3] | 396.8
carbamoyl: CC(=N)OCC(N)=O | [CH3] + N=[C]OCC(N)=O | 400.6
carboxymethyl: CC(=N)OCCC(=O)O | [CH3] + N=[C]OCCC(=O)O | 401.5
2-hydroxyethyl: CC(=N)OCCCO | [CH3] + N=[C]OCCCO | 390.1
2-furyl: CC(=N)OCc1ccco1 | [CH3] + N=[C]OCc1ccco1 | 397.4
4-pyridyl: CC(=N)OCc1ccncc1 | [CH3] + N=[C]OCc1ccncc1 | 401.1
methylsulfinyl: CC(=N)OCS(C)=O | [CH3] + CS(=O)CO[C]=N | 404.8
formyl: CC(=N)OCC=O | [CH3] + N=[C]OCC=O | 404.5
dimethylamino: CC(=N)OCN(C)C | [CH3] + CN(C)CO[C]=N | 390.8
4-aminophenyl: CC(=N)OCc1ccc(N)cc1 | [CH3] + N=[C]OCc1ccc(N)cc1 | 394.8
acetoxy: CC(=N)OCOC(C)=O | [CH3] + CC(=O)OCO[C]=N | 401.7
methoxycarbonyl: COC(=O)COC(C)=N | COC(=O)CO[C]=N + [CH3] | 406.5
methylsulfonyl: CC(=N)OCS(C)(=O)=O | [CH3] + CS(=O)(=O)CO[C]=N | 408.1
trifluoromethoxy: CC(=N)OCOC(F)(F)F | [CH3] + N=[C]OCOC(F)(F)F | 405.1
allyl: C=CCCOC(C)=N | C=CCCO[C]=N + [CH3] | 397.7
propargyl: C#CCCOC(C)=N | C#CCCO[C]=N + [CH3] | 399.0
aminomethyl: CC(=N)OCCN | [CH3] + N=[C]OCCN | 394.2
4-fluorophenyl: CC(=N)OCc1ccc(F)cc1 | [CH3] + N=[C]OCc1ccc(F)cc1 | 397.9
dimethylphosphino: CC(=N)OCP(C)C | [CH3] + CP(C)CO[C]=N | 396.3
isopropenyl: C=C(C)COC(C)=N | C=C(C)CO[C]=N + [CH3] | 397.1
4-chlorophenyl: CC(=N)OCc1ccc(Cl)cc1 | [CH3] + N=[C]OCc1ccc(Cl)cc1 | 398.3
phenyl: CC(=N)OCc1ccccc1 | [CH3] + N=[C]OCc1ccccc1 | 397.0
trimethylsilyl: CC(=N)OC[Si](C)(C)C | [CH3] + C[Si](C)(C)CO[C]=N | 396.4
propynyl: CC#CCOC(C)=N | CC#CCO[C]=N + [CH3] | 398.7
bromo: CC(=N)OCBr | [CH3] + N=[C]OCBr | 399.1
silyl: CC(=N)OC[SiH3] | [CH3] + N=[C]OC[SiH3] | 399.1
methoxy: COCOC(C)=N | COCO[C]=N + [CH3] | 396.8
isopropyl: CC(=N)OCC(C)C | [CH3] + CC(C)CO[C]=N | 397.0
tert-butyl: CC(=N)OCC(C)(C)C | [CH3] + CC(C)(C)CO[C]=N | 397.0
dihydroxyboryl: CC(=N)OCB(O)O | [CH3] + N=[C]OCB(O)O | 403.2
cyano: CC(=N)OCC#N | [CH3] + N#CCO[C]=N | 407.0
vinyl: C=CCOC(C)=N | C=CCO[C]=N + [CH3] | 398.0